Bond lengths and angles (computed, gas phase, atoms numbered as in the SMILES, hydrogens last)

**Cc1ccc(-c2cc(CO)[nH]n2)cc1**

| bond | length (Å) |
| --- | --- |
| C1-C2 | 1.502 |
| C2:C3 | 1.393 |
| C3:C4 | 1.390 |
| C4:C5 | 1.394 |
| C5-C6 | 1.467 |
| C6:C7 | 1.417 |
| C7:C8 | 1.376 |
| C8-C9 | 1.491 |
| C9-O10 | 1.421 |
| C8:N11 | 1.352 |
| N11:N12 | 1.342 |
| C5:C13 | 1.397 |
| C13:C14 | 1.387 |
| C14:C2 | 1.396 |
| N12:C6 | 1.333 |
| C1-H15 | 1.089 |
| C1-H16 | 1.089 |
| C1-H17 | 1.091 |
| C3-H18 | 1.082 |
| C4-H19 | 1.081 |
| C7-H20 | 1.075 |
| C9-H21 | 1.091 |
| C9-H22 | 1.089 |
| O10-H23 | 0.960 |
| N11-H24 | 1.004 |
| C13-H25 | 1.080 |
| C14-H26 | 1.083 |

| angle | value (degrees) |
| --- | --- |
| C1-C2-C3 | 121.1 |
| C1-C2-C14 | 120.9 |
| C3-C2-C14 | 118.0 |
| C2-C3-C4 | 121.1 |
| C3-C4-C5 | 120.8 |
| C4-C5-C6 | 120.9 |
| C4-C5-C13 | 118.4 |
| C6-C5-C13 | 120.7 |
| C5-C6-C7 | 128.5 |
| C5-C6-N12 | 120.7 |
| C7-C6-N12 | 110.8 |
| C6-C7-C8 | 105.1 |
| C7-C8-C9 | 132.5 |
| C7-C8-N11 | 106.0 |

**O=C1C[C@H](C(F)(F)F)CCN1F**

| bond | length (Å) |
| --- | --- |
| O1=C2 | 1.202 |
| C2-C3 | 1.516 |
| C3-C4 | 1.527 |
| C4-C5 | 1.510 |
| C5-F6 | 1.339 |
| C5-F7 | 1.338 |
| C5-F8 | 1.337 |
| C4-C9 | 1.523 |
| C9-C10 | 1.517 |
| C10-N11 | 1.459 |
| N11-F12 | 1.393 |
| N11-C2 | 1.400 |
| C3-H13 | 1.091 |
| C3-H14 | 1.086 |
| C4-H15 | 1.093 |
| C9-H16 | 1.088 |
| C9-H17 | 1.090 |
| C10-H18 | 1.087 |
| C10-H19 | 1.094 |

| angle | value (degrees) |
| --- | --- |
| O1-C2-C3 | 123.9 |
| O1-C2-N11 | 123.4 |
| C3-C2-N11 | 112.5 |
| C2-C3-C4 | 112.2 |
| C3-C4-C5 | 110.7 |
| C3-C4-C9 | 110.0 |
| C5-C4-C9 | 111.4 |
| C4-C5-F6 | 112.0 |
| C4-C5-F7 | 111.3 |
| C4-C5-F8 | 111.5 |
| F6-C5-F7 | 107.2 |
| F6-C5-F8 | 107.3 |
| F7-C5-F8 | 107.3 |
| C4-C9-C10 | 109.6 |